**Spider of single atoms of Cl, Na and O, Na13Cl13O13, calculated**

Start (Å):
O (2.27, -0.05, 0.06); Na (1.29, 1.66, -0.00); Cl (-0.43, 2.05, 0.02); O (-1.82, 0.76, 0.05); Na (-1.74, -0.95, 0.00); Cl (-0.49, -1.94, 0.02); O (1.33, -1.66, -0.05); Na (3.86, 1.58, 1.07); Cl (5.53, 2.28, 1.64); O (6.80, 3.00, 0.12); Na (8.04, 3.32, -1.43); Cl (1.62, 3.85, 1.01); O (2.19, 5.43, 1.77); Na (2.70, 6.76, 0.15); Cl (3.31, 8.09, -1.47); O (-1.65, 3.73, 1.06); Na (-2.35, 5.51, 1.71); Cl (-2.85, 6.80, 0.14); O (-3.33, 8.09, -1.54); Na (-4.05, 1.60, 0.96); Cl (-5.53, 2.30, 1.76); O (-6.84, 2.67, 0.18); Na (-8.15, 3.37, -1.36); Cl (-3.85, -1.70, 1.01); O (-5.55, -2.24, 1.75); Na (-6.84, -2.92, 0.24); Cl (-7.99, -3.38, -1.39); O (-1.62, -3.91, 1.12); Na (-2.17, -5.56, 1.67); Cl (-2.79, -6.80, 0.14); O (-3.36, -8.04, -1.40); Na (1.64, -3.78, 0.94); Cl (2.41, -5.43, 1.68); O (2.88, -6.77, 0.09); Na (3.39, -8.10, -1.44); Cl (3.90, -1.60, 0.94); O (5.38, -2.22, 1.73); Na (6.82, -2.84, 0.15); Cl (8.14, -3.24, -1.50)

Relaxed: Na13Cl13O13
Energy released: 47.4 eV, ±2%

Heated to 2200 K, 1.5 ps at each temperature: Na7Cl6O8, Na6Cl6O4 and ClO

* * *

**Table of single atoms of Al, Cl and H, Al7H7Cl8**

Start (Å):
Cl (-3.40, -2.25, -0.04); H (-1.79, -2.30, -0.03); Al (-0.18, -2.32, -0.08); Cl (1.45, -2.31, 0.11); H (3.07, -2.22, -0.07); Al (3.48, -0.94, 0.01); Cl (3.44, 0.68, 0.10); H (3.52, 2.24, 0.01); Al (1.80, 2.30, -0.04); Cl (0.16, 2.23, -0.03); H (-1.52, 2.27, -0.13); Al (-3.10, 2.37, 0.03); Cl (-3.44, 0.95, -0.00); H (-3.48, -0.61, 0.01); Al (-3.42, -2.27, -1.70); Cl (-3.59, -2.24, -3.52); H (-3.40, 2.27, -1.66); Al (-3.47, 2.31, -3.42); Cl (3.33, -2.23, -1.77); H (3.47, -2.26, -3.37); Al (3.53, 2.24, -1.59); Cl (3.50, 2.35, -3.35)

Relaxed: Al2H3Cl3, Al2HCl2, Al2H2Cl and AlHCl2
Energy released: 53.9 eV, ±2%

Heated to 2200 K, 1.5 ps at each temperature: AlHCl2, AlH2Cl, 2 HCl (hydrogen chloride), AlH, 3 AlCl and 2 other small pieces